## Isomers, calculated (gas phase, 298.15 K, ±0.9 kJ/mol)

### C18H23NOS

isomer: ΔH relative to the lowest isomer listed (kJ/mol)
- C=Cc1cc(SC)ccc1NC(=O)[C@@H]1CCC[C@@H]2CC[C@@H]21: 0.0
- C=Cc1cc(SC)ccc1NC(=O)[C@@H]1CCC[C@@H]2CC[C@H]21: 17.3
- C=Cc1cc(SC)ccc1NC(=O)[C@@H]1CCC[C@H]2CC[C@@H]21: 20.4
- C=Cc1cc(SC)ccc1NC(=O)[C@@H]1CCC[C@H]2CC[C@H]21: 2.6

### C6H9NO3S

- CC(=O)N[C@@H]1COC(=O)[C@@H]1S: 0.0
- CC(=O)N[C@@H]1COC(=O)[C@H]1S: 8.1

### C12H12ClNO

- C=C(/C=C\c1ccc(Cl)cc1)NC(C)=O: 8.3
- C=C(/C=C/c1ccc(Cl)cc1)NC(C)=O: 0.0

### C7H12ClNO2

- CO[C@@]1(Cl)CCC[C@@H]1C(N)=O: 0.0
- CO[C@@]1(Cl)CCC[C@H]1C(N)=O: 2.5

### C13H10FN

- Fc1cccc(/C=C\c2ccncc2)c1: 13.4
- Fc1cccc(/C=C/c2ccncc2)c1: 0.0

### C8H12NOP

- CP(C)/C=C\C(=O)CCC#N: 5.8
- CP(C)/C=C/C(=O)CCC#N: 0.0

### C8H12N2O

- C#CCC/C(=N/C)NC(C)=O: 5.5
- C#CCC/C(=N\C)NC(C)=O: 0.0

### C5H7F3

- FC(F)[C@@H]1CC[C@@H]1F: 8.8
- FC(F)[C@@H]1CC[C@H]1F: 0.0